Computed deprotonation enthalpy by substituent (isolated molecules, 298.15 K, ±0.5 kcal/mol)

substituent: molecule, product, deprotonation enthalpy (kcal/mol)
nitro: CC(C)CC(=O)OC[N+](=O)[O-], CC(C)CC(=O)O[CH-][N+](=O)[O-], 349.9
formyl: CC(C)CC(=O)OCC=O, CC(C)CC(=O)O[CH-]C=O, 356.7
methylsulfonyl: CC(C)CC(=O)OCS(C)(=O)=O, CC(C)CC(=O)O[CH-]S(C)(=O)=O, 362.5
cyano: CC(C)CC(=O)OCC#N, CC(C)CC(=O)O[CH-]C#N, 364.2
methoxycarbonyl: COC(=O)COC(=O)CC(C)C, COC(=O)[CH-]OC(=O)CC(C)C, 366.2